Computed conformers (isolated molecules, atoms numbered as in the SMILES, hydrogens last, from a machine-learned potential, ±0.004 eV):

CS(=O)(=O)[C@@H]1C[C@H](C(=O)O)CO1

{"conformer": "1", "shape": "C1-S2-C5-C6 175°; C6-C7-C8-O9 6°; C7-C8-O10-H20 179°", "relative_energy_ev": 0.000}
{"conformer": "2", "shape": "C1-S2-C5-C6 169°; C6-C7-C8-O9 124°; C7-C8-O10-H20 -1°; hydrogen bond O10-H···O4 1.82 Å", "relative_energy_ev": 0.002}
{"conformer": "3", "shape": "C1-S2-C5-C6 174°; C6-C7-C8-O9 -127°; C7-C8-O10-H20 180°", "relative_energy_ev": 0.007}
{"conformer": "4", "shape": "C1-S2-C5-C6 173°; C6-C7-C8-O9 28°; C7-C8-O10-H20 -179°", "relative_energy_ev": 0.011}
{"conformer": "5", "shape": "C1-S2-C5-C6 168°; C6-C7-C8-O9 -137°; C7-C8-O10-H20 -179°", "relative_energy_ev": 0.026}

C=C(C)[C@@H](CC=O)CCC(=O)O

{"conformer": "1", "shape": "C1-C2-C4-C5 121°; C2-C4-C5-C6 -55°; C4-C5-C6-O7 124°; C2-C4-C8-C9 56°; C4-C8-C9-C10 67°", "relative_energy_ev": 0.000}
{"conformer": "2", "shape": "C1-C2-C4-C5 -11°; C2-C4-C5-C6 -63°; C4-C5-C6-O7 142°; C2-C4-C8-C9 -59°; C4-C8-C9-C10 177°", "relative_energy_ev": 0.081}
{"conformer": "3", "shape": "C1-C2-C4-C5 -67°; C2-C4-C5-C6 -171°; C4-C5-C6-O7 -127°; C2-C4-C8-C9 60°; C4-C8-C9-C10 68°", "relative_energy_ev": 0.085}
{"conformer": "4", "shape": "C1-C2-C4-C5 -11°; C2-C4-C5-C6 -164°; C4-C5-C6-O7 7°; C2-C4-C8-C9 -60°; C4-C8-C9-C10 170°", "relative_energy_ev": 0.087}
{"conformer": "5", "shape": "C1-C2-C4-C5 -81°; C2-C4-C5-C6 -168°; C4-C5-C6-O7 -123°; C2-C4-C8-C9 60°; C4-C8-C9-C10 60°", "relative_energy_ev": 0.105}

CC(=O)CC(=O)CC(=O)C(=O)O

{"conformer": "1", "shape": "C1-C2-C4-C5 -94°; C2-C4-C5-O6 116°; C4-C5-C7-C8 146°; C5-C7-C8-O9 125°; C7-C8-C10-O11 -1°; hydrogen bond O12-H···O9 2.05 Å", "relative_energy_ev": 0.000}
{"conformer": "2", "shape": "C1-C2-C4-C5 -175°; C2-C4-C5-O6 122°; C4-C5-C7-C8 -134°; C5-C7-C8-O9 -122°; C7-C8-C10-O11 2°; hydrogen bond O12-H···O9 2.05 Å", "relative_energy_ev": 0.043}
{"conformer": "3", "shape": "C1-C2-C4-C5 140°; C2-C4-C5-O6 -136°; C4-C5-C7-C8 35°; C5-C7-C8-O9 34°; C7-C8-C10-O11 -2°; hydrogen bond O12-H···O9 2.03 Å", "relative_energy_ev": 0.055}
{"conformer": "4", "shape": "C1-C2-C4-C5 73°; C2-C4-C5-O6 -6°; C4-C5-C7-C8 139°; C5-C7-C8-O9 123°; C7-C8-C10-O11 -2°; hydrogen bond O12-H···O9 2.06 Å", "relative_energy_ev": 0.076}
{"conformer": "5", "shape": "C1-C2-C4-C5 -103°; C2-C4-C5-O6 129°; C4-C5-C7-C8 89°; C5-C7-C8-O9 2°; C7-C8-C10-O11 -1°; hydrogen bond O12-H···O9 2.05 Å", "relative_energy_ev": 0.090}

COC(=O)c1noc2c1[C@@]([N+](=O)[O-])(P(C)C)[C@@H](NC(C)=O)CCC2

{"conformer": "1", "shape": "C1-O2-C3-O4 -5°; O2-C3-C5-N6 87°; C9-C10-N11-O12 -163°; C9-C10-P14-C15 -82°; C10-C17-N18-C19 -115°", "relative_energy_ev": 0.000}
{"conformer": "2", "shape": "C1-O2-C3-O4 -6°; O2-C3-C5-N6 89°; C9-C10-N11-O12 22°; C9-C10-P14-C15 -79°; C10-C17-N18-C19 -109°", "relative_energy_ev": 0.000}

COC(=O)c1noc2c1[C@@]([N+](=O)[O-])(P(C)C)[C@H](NC(C)=O)CCC2

{"conformer": "1", "shape": "C1-O2-C3-O4 0°; O2-C3-C5-N6 -2°; C9-C10-N11-O12 153°; C9-C10-P14-C15 158°; C10-C17-N18-C19 154°; hydrogen bond N18-H···O12 2.06 Å", "relative_energy_ev": 0.000}
{"conformer": "2", "shape": "C1-O2-C3-O4 1°; O2-C3-C5-N6 8°; C9-C10-N11-O12 152°; C9-C10-P14-C15 159°; C10-C17-N18-C19 153°; hydrogen bond N18-H···O12 2.06 Å", "relative_energy_ev": 0.001}
{"conformer": "3", "shape": "C1-O2-C3-O4 -5°; O2-C3-C5-N6 94°; C9-C10-N11-O12 23°; C9-C10-P14-C15 -169°; C10-C17-N18-C19 139°; hydrogen bond N18-H···O13 2.26 Å", "relative_energy_ev": 0.014}
{"conformer": "4", "shape": "C1-O2-C3-O4 -5°; O2-C3-C5-N6 94°; C9-C10-N11-O12 -160°; C9-C10-P14-C15 -169°; C10-C17-N18-C19 132°; hydrogen bond N18-H···O12 2.28 Å", "relative_energy_ev": 0.015}
{"conformer": "5", "shape": "C1-O2-C3-O4 0°; O2-C3-C5-N6 -38°; C9-C10-N11-O12 -25°; C9-C10-P14-C15 149°; C10-C17-N18-C19 150°", "relative_energy_ev": 0.028}

O/C(=C/Oc1ccccc1)Cc1ccncc1

{"conformer": "1", "shape": "H18-O1-C2-C3 3°; C2-C3-O4-C5 115°; C3-O4-C5-C6 -14°; O1-C2-C11-C12 78°; C2-C11-C12-C13 93°", "relative_energy_ev": 0.000}
{"conformer": "2", "shape": "H18-O1-C2-C3 150°; C2-C3-O4-C5 119°; C3-O4-C5-C6 -13°; O1-C2-C11-C12 61°; C2-C11-C12-C13 73°", "relative_energy_ev": 0.009}
{"conformer": "3", "shape": "H18-O1-C2-C3 151°; C2-C3-O4-C5 121°; C3-O4-C5-C6 -12°; O1-C2-C11-C12 59°; C2-C11-C12-C13 -106°", "relative_energy_ev": 0.010}
{"conformer": "4", "shape": "H18-O1-C2-C3 149°; C2-C3-O4-C5 126°; C3-O4-C5-C6 -14°; O1-C2-C11-C12 60°; C2-C11-C12-C13 -104°", "relative_energy_ev": 0.010}
{"conformer": "5", "shape": "H18-O1-C2-C3 6°; C2-C3-O4-C5 -132°; C3-O4-C5-C6 -163°; O1-C2-C11-C12 78°; C2-C11-C12-C13 83°", "relative_energy_ev": 0.024}